Conformers (calculated, gas phase, atoms numbered as in the SMILES, hydrogens last, machine-learned potential, ±0.4 kJ/mol):

CO[C@@H]1C[C@@]2(O)CCNCC[C@H]2[C@H]1S(=O)(=O)c1cccc(C=O)c1:

{"conformer": "1", "shape": "C1-O2-C3-C4 -82°; C4-C5-O6-H31 -32°; C12-C13-S14-O15 -55°; C13-S14-C17-C18 89°; C20-C21-C22-O23 -173°; hydrogen bond O6-H···O2 2.13 Å", "delta_e_kj_per_mol": 0.00}
{"conformer": "2", "shape": "C1-O2-C3-C4 -169°; C4-C5-O6-H31 -27°; C12-C13-S14-O15 59°; C13-S14-C17-C18 -63°; C20-C21-C22-O23 1°; hydrogen bond O6-H···O2 1.99 Å", "delta_e_kj_per_mol": 3.68}
{"conformer": "3", "shape": "C1-O2-C3-C4 -76°; C4-C5-O6-H31 62°; C12-C13-S14-O15 -47°; C13-S14-C17-C18 -101°; C20-C21-C22-O23 179°", "delta_e_kj_per_mol": 6.25}
{"conformer": "4", "shape": "C1-O2-C3-C4 68°; C4-C5-O6-H31 69°; C12-C13-S14-O15 -47°; C13-S14-C17-C18 88°; C20-C21-C22-O23 -1°", "delta_e_kj_per_mol": 6.80}
{"conformer": "5", "shape": "C1-O2-C3-C4 -85°; C4-C5-O6-H31 -53°; C12-C13-S14-O15 37°; C13-S14-C17-C18 -71°; C20-C21-C22-O23 178°; hydrogen bond O6-H···O2 2.16 Å; hydrogen bond N9-H···O6 2.25 Å", "delta_e_kj_per_mol": 7.96}

CCC(O)(O)Cc1ccc(F)cc1:

{"conformer": "1", "shape": "C1-C2-C3-O4 57°; C2-C3-O4-H19 -65°; C2-C3-O5-H20 -175°; C2-C3-C6-C7 171°; C3-C6-C7-C8 -98°", "delta_e_kj_per_mol": 0.00}
{"conformer": "2", "shape": "C1-C2-C3-O4 180°; C2-C3-O4-H19 175°; C2-C3-O5-H20 65°; C2-C3-C6-C7 -169°; C3-C6-C7-C8 97°", "delta_e_kj_per_mol": 0.63}
{"conformer": "3", "shape": "C1-C2-C3-O4 -60°; C2-C3-O4-H19 -177°; C2-C3-O5-H20 53°; C2-C3-C6-C7 53°; C3-C6-C7-C8 67°", "delta_e_kj_per_mol": 4.16}
{"conformer": "4", "shape": "C1-C2-C3-O4 59°; C2-C3-O4-H19 -54°; C2-C3-O5-H20 177°; C2-C3-C6-C7 -56°; C3-C6-C7-C8 106°", "delta_e_kj_per_mol": 4.97}
{"conformer": "5", "shape": "C1-C2-C3-O4 179°; C2-C3-O4-H19 -173°; C2-C3-O5-H20 57°; C2-C3-C6-C7 -49°; C3-C6-C7-C8 120°", "delta_e_kj_per_mol": 6.91}

COC[C@@H]1N[C@@H]1Oc1ccccc1:

{"conformer": "1", "shape": "C1-O2-C3-C4 -175°; O2-C3-C4-N5 167°; N5-C6-O7-C8 -158°; C6-O7-C8-C9 12°", "delta_e_kj_per_mol": 0.00}
{"conformer": "2", "shape": "C1-O2-C3-C4 -175°; O2-C3-C4-N5 167°; N5-C6-O7-C8 -157°; C6-O7-C8-C9 9°", "delta_e_kj_per_mol": 0.01}
{"conformer": "3", "shape": "C1-O2-C3-C4 -75°; O2-C3-C4-N5 167°; N5-C6-O7-C8 82°; C6-O7-C8-C9 -10°", "delta_e_kj_per_mol": 0.36}
{"conformer": "4", "shape": "C1-O2-C3-C4 73°; O2-C3-C4-N5 -93°; N5-C6-O7-C8 84°; C6-O7-C8-C9 171°", "delta_e_kj_per_mol": 2.27}
{"conformer": "5", "shape": "C1-O2-C3-C4 179°; O2-C3-C4-N5 164°; N5-C6-O7-C8 82°; C6-O7-C8-C9 -11°", "delta_e_kj_per_mol": 4.39}